Conformers of CS(=O)(=O)c1c(/N=N/[C@@H]2CCCN2)n[nH]c1CSc1ccoc1, calculated (gas phase, atoms numbered as in the SMILES, hydrogens last, machine-learned potential, ±0.4 kJ/mol):

conformer	shape	energy above the lowest (kJ/mol)
1	C1-S2-C5-C6 82°; C5-C6-N7-N8 -32°; N7-N8-C9-C10 -119°; N15-C16-C17-S18 52°; C16-C17-S18-C19 53°	0.0
2	C1-S2-C5-C6 67°; C5-C6-N7-N8 140°; N7-N8-C9-C10 -127°; N15-C16-C17-S18 62°; C16-C17-S18-C19 51°	7.7
3	C1-S2-C5-C6 71°; C5-C6-N7-N8 111°; N7-N8-C9-C10 -141°; N15-C16-C17-S18 84°; C16-C17-S18-C19 -62°	13.2
4	C1-S2-C5-C6 62°; C5-C6-N7-N8 148°; N7-N8-C9-C10 -118°; N15-C16-C17-S18 93°; C16-C17-S18-C19 -60°	14.1
5	C1-S2-C5-C6 64°; C5-C6-N7-N8 151°; N7-N8-C9-C10 -127°; N15-C16-C17-S18 62°; C16-C17-S18-C19 53°	15.0